Computed deprotonation enthalpy by substituent (gas phase, 298.15 K, from a machine-learned potential, ±0.6 kcal/mol)

{"substituent": "cyano", "molecule": "N#CCNC(=O)c1cccc(-c2ccccc2)c1", "product": "N#CC[N-]C(=O)c1cccc(-c2ccccc2)c1", "deprotonation_enthalpy_kcal_per_mol": 335.8}
{"substituent": "chloro", "molecule": "O=C(NCCl)c1cccc(-c2ccccc2)c1", "product": "O=C([N-]CCl)c1cccc(-c2ccccc2)c1", "deprotonation_enthalpy_kcal_per_mol": 340.7}
{"substituent": "hydroxymethyl", "molecule": "O=C(NCCO)c1cccc(-c2ccccc2)c1", "product": "O=C([N-]CCO)c1cccc(-c2ccccc2)c1", "deprotonation_enthalpy_kcal_per_mol": 342.7}
{"substituent": "mercapto", "molecule": "O=C(NCS)c1cccc(-c2ccccc2)c1", "product": "O=C([N-]CS)c1cccc(-c2ccccc2)c1", "deprotonation_enthalpy_kcal_per_mol": 343.3}
{"substituent": "formyl", "molecule": "O=CCNC(=O)c1cccc(-c2ccccc2)c1", "product": "O=CC[N-]C(=O)c1cccc(-c2ccccc2)c1", "deprotonation_enthalpy_kcal_per_mol": 343.6}
{"substituent": "fluoro", "molecule": "O=C(NCF)c1cccc(-c2ccccc2)c1", "product": "O=C([N-]CF)c1cccc(-c2ccccc2)c1", "deprotonation_enthalpy_kcal_per_mol": 344.1}
{"substituent": "hydroxy", "molecule": "O=C(NCO)c1cccc(-c2ccccc2)c1", "product": "O=C([N-]CO)c1cccc(-c2ccccc2)c1", "deprotonation_enthalpy_kcal_per_mol": 345.0}
{"substituent": "methylthio", "molecule": "CSCNC(=O)c1cccc(-c2ccccc2)c1", "product": "CSC[N-]C(=O)c1cccc(-c2ccccc2)c1", "deprotonation_enthalpy_kcal_per_mol": 345.3}
{"substituent": "ethynyl", "molecule": "C#CCNC(=O)c1cccc(-c2ccccc2)c1", "product": "C#CC[N-]C(=O)c1cccc(-c2ccccc2)c1", "deprotonation_enthalpy_kcal_per_mol": 345.6}
{"substituent": "amino", "molecule": "NCNC(=O)c1cccc(-c2ccccc2)c1", "product": "NC[N-]C(=O)c1cccc(-c2ccccc2)c1", "deprotonation_enthalpy_kcal_per_mol": 348.2}
{"substituent": "methoxy", "molecule": "COCNC(=O)c1cccc(-c2ccccc2)c1", "product": "COC[N-]C(=O)c1cccc(-c2ccccc2)c1", "deprotonation_enthalpy_kcal_per_mol": 348.3}
{"substituent": "aminomethyl", "molecule": "NCCNC(=O)c1cccc(-c2ccccc2)c1", "product": "NCC[N-]C(=O)c1cccc(-c2ccccc2)c1", "deprotonation_enthalpy_kcal_per_mol": 348.7}
{"substituent": "vinyl", "molecule": "C=CCNC(=O)c1cccc(-c2ccccc2)c1", "product": "C=CC[N-]C(=O)c1cccc(-c2ccccc2)c1", "deprotonation_enthalpy_kcal_per_mol": 348.9}
{"substituent": "ethyl", "molecule": "CCCNC(=O)c1cccc(-c2ccccc2)c1", "product": "CCC[N-]C(=O)c1cccc(-c2ccccc2)c1", "deprotonation_enthalpy_kcal_per_mol": 351.1}
{"substituent": "methyl", "molecule": "CCNC(=O)c1cccc(-c2ccccc2)c1", "product": "CC[N-]C(=O)c1cccc(-c2ccccc2)c1", "deprotonation_enthalpy_kcal_per_mol": 351.5}
{"substituent": "H", "molecule": "CNC(=O)c1cccc(-c2ccccc2)c1", "product": "C[N-]C(=O)c1cccc(-c2ccccc2)c1", "deprotonation_enthalpy_kcal_per_mol": 351.8}